# Calculated conformers (gas phase, atoms numbered as in the SMILES, hydrogens last, from a machine-learned potential, ±0.1 kcal/mol)

## CN1CO[C@H](C#N)[C@](CO)(C(=O)O)[C@@H]2C[C@@H](F)C[C@H]21

conformer: shape, relative energy (kcal/mol)
1: C5-C8-C9-O10 -176°; C8-C9-O10-H28 58°; C5-C8-C11-O12 140°; C8-C11-O13-H29 176°; hydrogen bond O10-H···O12 1.97 Å, 0.00
2: C5-C8-C9-O10 63°; C8-C9-O10-H28 -175°; C5-C8-C11-O12 -38°; C8-C11-O13-H29 -179°, 0.16
3: C5-C8-C9-O10 -44°; C8-C9-O10-H28 -69°; C5-C8-C11-O12 -71°; C8-C11-O13-H29 -175°, 0.58
4: C5-C8-C9-O10 172°; C8-C9-O10-H28 65°; C5-C8-C11-O12 139°; C8-C11-O13-H29 10°; hydrogen bond O10-H···O12 2.05 Å; hydrogen bond O13-H···O4 1.76 Å, 0.70
5: C5-C8-C9-O10 58°; C8-C9-O10-H28 82°; C5-C8-C11-O12 -115°; C8-C11-O13-H29 -178°, 1.77

## COc1ccc(CC[C@H](Cl)OC(F)(F)F)cc1

1: C1-O2-C3-C4 1°; C5-C6-C7-C8 105°; C6-C7-C8-C9 -58°; C7-C8-C9-Cl10 -63°; C8-C9-O11-C12 -145°, 0.00
2: C1-O2-C3-C4 180°; C5-C6-C7-C8 64°; C6-C7-C8-C9 63°; C7-C8-C9-Cl10 -172°; C8-C9-O11-C12 -151°, 0.17
3: C1-O2-C3-C4 -179°; C5-C6-C7-C8 -114°; C6-C7-C8-C9 64°; C7-C8-C9-Cl10 -172°; C8-C9-O11-C12 -152°, 0.39
4: C1-O2-C3-C4 0°; C5-C6-C7-C8 -94°; C6-C7-C8-C9 179°; C7-C8-C9-Cl10 -175°; C8-C9-O11-C12 -145°, 1.12
5: C1-O2-C3-C4 0°; C5-C6-C7-C8 -90°; C6-C7-C8-C9 -174°; C7-C8-C9-Cl10 -61°; C8-C9-O11-C12 -142°, 1.43

## NC(=O)c1cccc(/C=C/CC(=O)O)c1

1: H16-N1-C2-O3 -9°; N1-C2-C4-C5 -159°; C7-C8-C9-C10 -164°; C9-C10-C11-C12 130°; C10-C11-C12-O13 10°, 0.00
2: H16-N1-C2-O3 159°; N1-C2-C4-C5 -19°; C7-C8-C9-C10 0°; C9-C10-C11-C12 -130°; C10-C11-C12-O13 -14°, 0.12
3: H16-N1-C2-O3 160°; N1-C2-C4-C5 -19°; C7-C8-C9-C10 22°; C9-C10-C11-C12 133°; C10-C11-C12-O13 12°, 0.13
4: H16-N1-C2-O3 -159°; N1-C2-C4-C5 -160°; C7-C8-C9-C10 -17°; C9-C10-C11-C12 -130°; C10-C11-C12-O13 -15°, 0.38
5: H16-N1-C2-O3 10°; N1-C2-C4-C5 -19°; C7-C8-C9-C10 -172°; C9-C10-C11-C12 118°; C10-C11-C12-O13 -128°, 0.54

## O=C(CNc1nnnn1C(=O)[N+](=O)[O-])[C@H]1CCCCSC1

1: O1-C2-C3-N4 -2°; C2-C3-N4-C5 179°; C3-N4-C5-N6 2°; N8-N9-C10-O11 180°; N9-C10-N12-O13 94°; hydrogen bond N4-H···O11 2.26 Å, 0.00
2: O1-C2-C3-N4 -13°; C2-C3-N4-C5 -68°; C3-N4-C5-N6 -19°; N8-N9-C10-O11 176°; N9-C10-N12-O13 -86°; hydrogen bond N4-H···O11 2.22 Å, 0.29
3: O1-C2-C3-N4 3°; C2-C3-N4-C5 175°; C3-N4-C5-N6 1°; N8-N9-C10-O11 -180°; N9-C10-N12-O13 -92°; hydrogen bond N4-H···O11 2.27 Å, 0.34
4: O1-C2-C3-N4 -7°; C2-C3-N4-C5 -176°; C3-N4-C5-N6 0°; N8-N9-C10-O11 -179°; N9-C10-N12-O13 91°; hydrogen bond N4-H···O11 2.26 Å, 0.97
5: O1-C2-C3-N4 -15°; C2-C3-N4-C5 -69°; C3-N4-C5-N6 -18°; N8-N9-C10-O11 176°; N9-C10-N12-O13 -86°; hydrogen bond N4-H···O11 2.23 Å, 1.26

## CCS(=O)(=O)NCC(F)(F)F

1: C1-C2-S3-O4 68°; C2-S3-N6-C7 100°; S3-N6-C7-C8 -117°; N6-C7-C8-F9 -180°, 0.00
2: C1-C2-S3-O4 -49°; C2-S3-N6-C7 -112°; S3-N6-C7-C8 146°; N6-C7-C8-F9 58°, 0.22
3: C1-C2-S3-O4 -51°; C2-S3-N6-C7 -113°; S3-N6-C7-C8 -98°; N6-C7-C8-F9 -177°, 1.16
4: C1-C2-S3-O4 -176°; C2-S3-N6-C7 -70°; S3-N6-C7-C8 -150°; N6-C7-C8-F9 -58°, 1.72

## N[C@H]1C[C@H]2Cc3cc(Cl)cc(F)c3C[C@@H]2C1

1: H17-N1-C2-C3 59°, 0.00
2: H17-N1-C2-C3 177°, 0.79